Computed heats of reaction (isolated molecules, 298.15 K, ±0.6 kcal/mol):

{"reaction": "C=C(C)CC(=O)OC + Cl -> COC(=O)CC(C)CCl", "delta_h_kcal_per_mol": -14.6, "delta_g_kcal_per_mol": -3.5, "log10_k": 2.6}
{"reaction": "C=C(C)CC=O + C=CC=C -> CC1(CC=O)CC=CCC1", "delta_h_kcal_per_mol": -38.5, "delta_g_kcal_per_mol": -22.4, "log10_k": 16.5}
{"reaction": "C=CC(=O)CC(=C)C + C=CC=C -> C=C(C)CC(=O)C1CC=CCC1", "delta_h_kcal_per_mol": -39.3, "delta_g_kcal_per_mol": -24.3, "log10_k": 17.8}